**Reaction thermochemistry, computed (gas phase, 298.15 K, ±3 kJ/mol)**

{"reaction": "CC(F)C(F)F + methane (C) = ethane (CC) + FCC(F)F", "type": "exchange of groups with methane", "delta_h_kj_per_mol": 33}
{"reaction": "CC(=O)c1csc(S(C)(=O)=O)n1 + hydrogen ([H][H]) = CC(O)c1csc(S(C)(=O)=O)n1", "type": "hydrogenation of the C=O bond", "delta_h_kj_per_mol": -55}
{"reaction": "O=S(=O)(OCc1ccc(F)cc1)c1ccccc1 + methane (C) = COS(=O)(=O)c1ccccc1 + Cc1ccc(F)cc1", "type": "exchange of groups with methane", "delta_h_kj_per_mol": 25}
{"reaction": "COc1ccc(C(C)=O)cc1 + nitric acid (O[N+](=O)[O-]) = COc1ccc(C(C)=O)cc1[N+](=O)[O-] + water (O)", "type": "nitration of the aromatic ring with nitric acid", "delta_h_kj_per_mol": -101}
{"reaction": "C=CCOCC=CCCO + hydrogen chloride (Cl) = CC(Cl)COCC=CCCO", "type": "addition of hydrogen chloride to the C=C bond", "delta_h_kj_per_mol": -76}
{"reaction": "COC(=O)C1CC(NC(C)=O)CO1 + water (O) = acetic acid (CC(=O)O) + COC(=O)C1CC(N)CO1", "type": "hydrolysis of the C(=O)-N bond", "delta_h_kj_per_mol": 29}